# Calculated bonds broken and formed (gas phase, 298.15 K, bond dissociation enthalpies in kJ/mol, machine-learned potential, ±3 kJ/mol)

COC(=O)C=Cc1ccc([N+](=O)[O-])cc1 + hydrogen sulfide, S → methanethiol, CS + O=C(O)C=Cc1ccc([N+](=O)[O-])cc1: ΔH -21.0 kJ/mol
  broken: C-O in COC(=O)C=Cc1ccc([N+](=O)[O-])cc1 371.1, S-H in hydrogen sulfide, S 380.5
  formed: C-S in methanethiol, CS 311.1, O-H in O=C(O)C=Cc1ccc([N+](=O)[O-])cc1 461.5